Isomers (calculated, gas phase, 298.15 K, machine-learned potential, ±0.2 kcal/mol)

C7H11NO3

isomer: ΔH relative to the lowest isomer listed (kcal/mol)
- CC(=O)NC/C=C/OC(C)=O: 0.0
- CC(=O)NC/C=C\OC(C)=O: 0.1

C7H9NO4

- CC(=O)O[C@@H]1C(=O)NC(=O)[C@H]1C: 0.0
- CC(=O)O[C@@H]1C(=O)NC(=O)[C@@H]1C: 0.9

C5H7FO3

- CO[C@@H]1COC(=O)[C@H]1F: 0.0
- CO[C@@H]1COC(=O)[C@@H]1F: 1.6